## Proton affinities (calculated, isolated molecules, 298.15 K, ±0.5 kcal/mol)

### CC(=O)Nc1oc(C)cc1C=O

ion formed                atom  proton affinity (kcal/mol)
CC(=[OH+])Nc1oc(C)cc1C=O  O     214.3

### SC1CC(Oc2ccon2)C1

ion formed              atom  proton affinity (kcal/mol)
SC1CC(Oc2cco[nH+]2)C1   N     209.0
[SH2+]C1CC(Oc2ccon2)C1  S     190.4
SC1CC([OH+]c2ccon2)C1   O     188.7

### N#CCCN=C[SiH3]

ion formed          atom  proton affinity (kcal/mol)
N#CCC[NH+]=C[SiH3]  N     216.4
[NH+]#CCCN=C[SiH3]  N     193.7